Calculated conformers (gas phase, atoms numbered as in the SMILES, hydrogens last, machine-learned potential, ±0.1 kcal/mol)

c1ccc2c(Oc3cnc(Sc4cnns4)nn3)cccc2c1

conformer: shape | relative energy (kcal/mol)
1: C4-C5-O6-C7 83°; C5-O6-C7-C8 -178°; N9-C10-S11-C12 1°; C10-S11-C12-C13 -103° | 0.00
2: C4-C5-O6-C7 83°; C5-O6-C7-C8 -178°; N9-C10-S11-C12 -1°; C10-S11-C12-C13 108° | 0.01
3: C4-C5-O6-C7 83°; C5-O6-C7-C8 -176°; N9-C10-S11-C12 1°; C10-S11-C12-C13 103° | 0.01
4: C4-C5-O6-C7 86°; C5-O6-C7-C8 179°; N9-C10-S11-C12 -5°; C10-S11-C12-C13 108° | 0.04

c1ccc2c(Oc3ncc[nH]3)ccnc2c1

1: C4-C5-O6-C7 174°; C5-O6-C7-N8 -35° | 0.00
2: C4-C5-O6-C7 -77°; C5-O6-C7-N8 -10° | 1.36
3: C4-C5-O6-C7 -63°; C5-O6-C7-N8 144° | 2.71

c1ccc2c(SCc3cccc4ncccc34)nccc2c1

1: C4-C5-S6-C7 -171°; C5-S6-C7-C8 80°; S6-C7-C8-C9 -109° | 0.00
2: C4-C5-S6-C7 169°; C5-S6-C7-C8 -78°; S6-C7-C8-C9 110° | 0.03
3: C4-C5-S6-C7 178°; C5-S6-C7-C8 178°; S6-C7-C8-C9 101° | 0.05
4: C4-C5-S6-C7 -176°; C5-S6-C7-C8 73°; S6-C7-C8-C9 19° | 1.30

c1ccc2c(SCc3ncnc4ccccc34)cccc2c1

1: C4-C5-S6-C7 -89°; C5-S6-C7-C8 63°; S6-C7-C8-N9 82° | 0.00
2: C4-C5-S6-C7 77°; C5-S6-C7-C8 66°; S6-C7-C8-N9 83° | 0.54
3: C4-C5-S6-C7 92°; C5-S6-C7-C8 -59°; S6-C7-C8-N9 102° | 0.66
4: C4-C5-S6-C7 75°; C5-S6-C7-C8 45°; S6-C7-C8-N9 -106° | 1.24
5: C4-C5-S6-C7 76°; C5-S6-C7-C8 51°; S6-C7-C8-N9 -106° | 1.25